**Bond dissociation enthalpies (calculated, gas phase, 298.15 K, from a machine-learned potential, ±3 kJ/mol)**

CS(=O)(=O)c1ccc2ccc(C=O)cc2n1

bond	radicals formed	bond dissociation enthalpy (kJ/mol)
C-S	methyl radical, [CH3] + O=Cc1ccc2ccc([S](=O)=O)nc2c1	306
C-S	C[S](=O)=O + O=Cc1ccc2cc[c]nc2c1	314
C-C	CS(=O)(=O)c1ccc2cc[c]cc2n1 + formyl radical, [CH]=O	414
C-H	[CH2]S(=O)(=O)c1ccc2ccc(C=O)cc2n1 + hydrogen atom, [H]	439
C-H	CS(=O)(=O)c1[c]cc2ccc(C=O)cc2n1 + hydrogen atom, [H]	485
C-H	CS(=O)(=O)c1c[c]c2ccc(C=O)cc2n1 + hydrogen atom, [H]	473
C-H	CS(=O)(=O)c1ccc2[c]cc(C=O)cc2n1 + hydrogen atom, [H]	474
C-H	CS(=O)(=O)c1ccc2c[c]c(C=O)cc2n1 + hydrogen atom, [H]	481
C-H	CS(=O)(=O)c1ccc2ccc([C]=O)cc2n1 + hydrogen atom, [H]	383
C-H	CS(=O)(=O)c1ccc2ccc(C=O)[c]c2n1 + hydrogen atom, [H]	485

CS(=O)(=O)c1ccc2ccc(C=O)nc2c1

bond	radicals formed	bond dissociation enthalpy (kJ/mol)
C-S	methyl radical, [CH3] + O=Cc1ccc2ccc([S](=O)=O)cc2n1	302
C-S	C[S](=O)=O + O=Cc1ccc2cc[c]cc2n1	343
C-C	CS(=O)(=O)c1ccc2cc[c]nc2c1 + formyl radical, [CH]=O	389
C-H	[CH2]S(=O)(=O)c1ccc2ccc(C=O)nc2c1 + hydrogen atom, [H]	436
C-H	CS(=O)(=O)c1[c]cc2ccc(C=O)nc2c1 + hydrogen atom, [H]	480
C-H	CS(=O)(=O)c1c[c]c2ccc(C=O)nc2c1 + hydrogen atom, [H]	475
C-H	CS(=O)(=O)c1ccc2[c]cc(C=O)nc2c1 + hydrogen atom, [H]	472
C-H	CS(=O)(=O)c1ccc2c[c]c(C=O)nc2c1 + hydrogen atom, [H]	483
C-H	CS(=O)(=O)c1ccc2ccc([C]=O)nc2c1 + hydrogen atom, [H]	392
C-H	CS(=O)(=O)c1[c]c2nc(C=O)ccc2cc1 + hydrogen atom, [H]	488